## Bond dissociation enthalpies of O=C(O)CCC(=O)OP(=O)(O)O, calculated (gas phase, 298.15 K, from a machine-learned potential, ±0.02 eV)

bond: radicals formed | bond dissociation enthalpy (eV)
C-C: [CH2]C(=O)O + [CH2]C(=O)OP(=O)(O)O | 3.613
C-C: O=[C]O + [CH2]CC(=O)OP(=O)(O)O | 4.070
C-H: O=C(O)C[CH]C(=O)OP(=O)(O)O + [H] | 4.191
C-C: [CH2]CC(=O)O + O=[C]OP(=O)(O)O | 4.214
C-H: O=C(O)[CH]CC(=O)OP(=O)(O)O + [H] | 4.217
C-O: O=[C]CCC(=O)O + [O]P(=O)(O)O | 4.446
C-O: O=[C]CCC(=O)OP(=O)(O)O + [OH] | 4.797
O-H: [O]C(=O)CCC(=O)OP(=O)(O)O + [H] | 4.826
O-P: [O]C(=O)CCC(=O)O + O=[P](O)O | 4.838
O-H: [O]P(=O)(O)OC(=O)CCC(=O)O + [H] | 5.126
O-P: O=C(O)CCC(=O)O[P](=O)O + [OH] | 5.459